## Bond dissociation enthalpies, computed (gas phase, 298.15 K, machine-learned potential, ±2 kJ/mol)

### CC(=O)c1coc(Cl)n1

| bond | radicals formed | bond dissociation enthalpy (kJ/mol) |
| --- | --- | --- |
| C-C | [CH3] + O=[C]c1coc(Cl)n1 | 370.2 |
| C-H | [CH2]C(=O)c1coc(Cl)n1 + [H] | 400.3 |
| C-Cl | CC(=O)c1co[c]n1 + [Cl] | 416.2 |
| C-C | C[C]=O + Clc1n[c]co1 | 440.3 |
| C-H | CC(=O)c1[c]oc(Cl)n1 + [H] | 514.0 |

### CC(=O)c1coc(N(C)C)n1

| bond | radicals formed | bond dissociation enthalpy (kJ/mol) |
| --- | --- | --- |
| C-N | C[N]c1nc(C(C)=O)co1 + [CH3] | 297.9 |
| C-C | [CH3] + CN(C)c1nc([C]=O)co1 | 365.1 |
| C-H | [CH2]N(C)c1nc(C(C)=O)co1 + [H] | 387.6 |
| C-H | [CH2]C(=O)c1coc(N(C)C)n1 + [H] | 400.5 |
| C-C | C[C]=O + CN(C)c1n[c]co1 | 440.4 |
| C-N | CC(=O)c1co[c]n1 + C[N]C | 455.6 |
| C-H | CC(=O)c1[c]oc(N(C)C)n1 + [H] | 512.3 |